**Calculated geometry and vibrations (isolated molecules, Å, at the energy minimum)**

CC(=O)OC1=C[C@H]1B(O)O, C5H7BO4:

17
CC(=O)OC1=C[C@H]1B(O)O C5H7BO4
C -1.773 -2.306 1.694
C -0.932 -1.072 1.634
O -0.347 -0.547 2.531
O -0.910 -0.586 0.338
C -0.212 0.549 0.150
C 0.484 1.535 0.585
C 0.147 1.489 -0.949
B 1.286 1.119 -1.950
O 1.195 1.518 -3.248
O 2.384 0.403 -1.560
H -2.787 -2.069 1.377
H -1.776 -2.687 2.709
H -1.378 -3.052 1.009
H 0.940 2.113 1.362
H -0.639 2.155 -1.299
H 1.956 1.236 -3.760
H 2.361 0.201 -0.622

Frequencies (harmonic, cm-1): 43, 56, 61, 94, 140, 169, 210, 324, 381, 390, 427, 525, 552, 581, 593, 614, 682, 716, 748, 811, 860, 953, 993, 1028, 1038, 1055, 1064, 1071, 1215, 1248, 1290, 1394, 1410, 1457, 1480, 1486, 1825, 1878, 3069, 3084, 3144, 3187, 3322, 3842, 3856
Zero-point energy: 77.7 kcal/mol
Entropy at 298.15 K (vibrations below 60 cm^-1 counted as 60): 433.9 J/(mol K)
Rotational constants (GHz): 3.212, 0.620, 0.598

COC(=O)[C@H](Cn1ncnc1Cl)c1c[nH]nn1, C8H9ClN6O2:

26
COC(=O)[C@H](Cn1ncnc1Cl)c1c[nH]nn1 C8H9ClN6O2
C 0.403 -1.227 3.383
O 0.562 -0.091 2.524
C 0.863 -0.395 1.258
O 1.095 -1.510 0.869
C 0.853 0.859 0.407
C -0.560 1.471 0.381
N -1.523 0.564 -0.203
N -2.015 -0.478 0.517
C -2.756 -1.114 -0.370
N -2.777 -0.567 -1.614
C -1.987 0.472 -1.463
Cl -1.586 1.596 -2.667
C 1.354 0.642 -0.979
C 1.366 -0.464 -1.790
N 1.840 0.008 -2.962
N 2.111 1.317 -2.902
N 1.812 1.708 -1.698
H -0.386 -1.867 2.997
H 1.332 -1.788 3.442
H 0.134 -0.824 4.352
H 1.492 1.595 0.897
H -0.894 1.698 1.389
H -0.542 2.376 -0.220
H -3.306 -2.002 -0.113
H 1.102 -1.490 -1.620
H 2.012 -0.490 -3.817

Frequencies (harmonic, cm-1): 24, 47, 55, 62, 78, 115, 123, 146, 165, 197, 240, 275, 309, 317, 346, 378, 433, 514, 530, 597, 668, 679, 698, 702, 702, 732, 744, 828, 860, 902, 915, 978, 984, 989, 1006, 1040, 1053, 1072, 1115, 1133, 1185, 1200, 1210, 1221, 1225, 1259, 1274, 1298, 1304, 1338, 1347, 1397, 1406, 1412, 1478, 1480, 1496, 1497, 1503, 1506, 1532, 1606, 1801, 3068, 3074, 3098, 3154, 3161, 3184, 3273, 3309, 3668
Zero-point energy: 119.7 kcal/mol
Entropy at 298.15 K (vibrations below 60 cm^-1 counted as 60): 524.7 J/(mol K)
Rotational constants (GHz): 0.582, 0.425, 0.298

CC(C)(C)[C@H]1C(=O)OC[C@@H]1c1ccc(C#N)cc1, C15H17NO2:

35
CC(C)(C)[C@H]1C(=O)OC[C@@H]1c1ccc(C#N)cc1 C15H17NO2
C -1.233 1.483 -0.616
C -1.297 0.295 -1.576
C -2.766 -0.079 -1.783
C -0.680 0.697 -2.915
C -0.553 -0.907 -0.955
C -0.360 -2.084 -1.912
O -1.103 -2.490 -2.755
O 0.841 -2.674 -1.685
C 1.487 -2.062 -0.567
C 0.872 -0.666 -0.440
C 1.027 -0.113 0.951
C 0.353 -0.676 2.037
C 0.525 -0.178 3.319
C 1.390 0.897 3.535
C 1.572 1.417 4.858
N 1.718 1.836 5.928
C 2.077 1.463 2.462
C 1.892 0.955 1.184
H -0.219 1.866 -0.506
H -1.854 2.293 -1.001
H -1.603 1.216 0.375
H -3.301 0.766 -2.220
H -2.866 -0.935 -2.444
H -3.240 -0.317 -0.829
H 0.374 0.961 -2.812
H -0.768 -0.103 -3.648
H -1.197 1.573 -3.306
H -1.168 -1.294 -0.135
H 2.556 -2.047 -0.760
H 1.290 -2.660 0.325
H 1.386 -0.002 -1.138
H -0.319 -1.511 1.888
H -0.003 -0.615 4.154
H 2.747 2.294 2.632
H 2.423 1.400 0.353

Frequencies (harmonic, cm-1): 32, 39, 57, 83, 107, 126, 161, 197, 207, 232, 235, 259, 274, 281, 302, 331, 347, 374, 406, 408, 466, 468, 509, 538, 548, 566, 589, 636, 659, 711, 746, 765, 800, 850, 854, 863, 891, 939, 951, 955, 965, 976, 991, 997, 1038, 1042, 1058, 1088, 1088, 1118, 1138, 1162, 1200, 1212, 1223, 1233, 1235, 1258, 1272, 1289, 1314, 1318, 1332, 1347, 1379, 1403, 1406, 1409, 1433, 1451, 1487, 1490, 1499, 1512, 1517, 1529, 1530, 1549, 1612, 1661, 1842, 2282, 3018, 3027, 3029, 3034, 3050, 3062, 3097, 3101, 3105, 3111, 3125, 3134, 3146, 3180, 3182, 3209, 3210
Zero-point energy: 182.2 kcal/mol
Entropy at 298.15 K (vibrations below 60 cm^-1 counted as 60): 542.7 J/(mol K)
Rotational constants (GHz): 0.896, 0.227, 0.206

C#Cc1c(C)cc(O)cc1C(=O)O, C10H8O3:

21
C#Cc1c(C)cc(O)cc1C(=O)O C10H8O3
C 1.078 1.113 -2.800
C 0.693 0.706 -1.729
C 0.212 0.208 -0.478
C -0.834 -0.738 -0.520
C -1.397 -1.185 -1.837
C -1.340 -1.247 0.664
C -0.827 -0.832 1.889
O -1.375 -1.372 3.007
C 0.202 0.095 1.937
C 0.731 0.622 0.762
C 1.847 1.617 0.978
O 2.225 1.892 2.086
O 2.417 2.195 -0.083
H 1.425 1.477 -3.737
H -0.615 -1.594 -2.477
H -2.159 -1.946 -1.688
H -1.843 -0.347 -2.372
H -2.141 -1.972 0.652
H -0.937 -1.008 3.780
H 0.618 0.430 2.877
H 2.021 1.886 -0.911

Frequencies (harmonic, cm-1): 42, 74, 136, 147, 166, 216, 220, 253, 296, 370, 392, 416, 439, 464, 472, 489, 539, 590, 604, 624, 652, 687, 717, 720, 739, 795, 894, 911, 924, 1007, 1039, 1066, 1140, 1200, 1215, 1228, 1272, 1333, 1342, 1390, 1424, 1476, 1489, 1490, 1522, 1629, 1658, 1804, 2149, 3045, 3111, 3140, 3196, 3200, 3453, 3664, 3832
Zero-point energy: 97.9 kcal/mol
Entropy at 298.15 K (vibrations below 60 cm^-1 counted as 60): 447.2 J/(mol K)
Rotational constants (GHz): 0.993, 0.788, 0.441

CC(=O)OCCc1cccc(F)c1, C10H11FO2:

24
CC(=O)OCCc1cccc(F)c1 C10H11FO2
C -4.364 1.218 0.409
C -2.966 1.058 -0.109
O -2.661 0.900 -1.263
O -2.074 1.107 0.899
C -0.701 0.932 0.519
C -0.363 -0.542 0.355
C 1.086 -0.708 -0.007
C 1.496 -0.605 -1.337
C 2.840 -0.718 -1.673
C 3.800 -0.931 -0.689
C 3.374 -1.026 0.622
F 4.287 -1.235 1.586
C 2.043 -0.919 0.984
H -5.060 1.212 -0.422
H -4.447 2.149 0.965
H -4.590 0.403 1.093
H -0.126 1.375 1.328
H -0.509 1.474 -0.405
H -0.585 -1.061 1.288
H -0.995 -0.960 -0.427
H 0.756 -0.441 -2.109
H 3.145 -0.646 -2.707
H 4.849 -1.028 -0.923
H 1.766 -1.008 2.025

Frequencies (harmonic, cm-1): 25, 34, 45, 73, 95, 118, 240, 260, 283, 320, 331, 443, 454, 463, 523, 568, 612, 616, 670, 708, 767, 786, 804, 871, 889, 912, 959, 993, 1000, 1021, 1065, 1066, 1073, 1089, 1108, 1168, 1179, 1245, 1277, 1287, 1311, 1330, 1340, 1342, 1405, 1426, 1481, 1486, 1488, 1494, 1507, 1527, 1642, 1663, 1797, 3058, 3067, 3081, 3111, 3142, 3144, 3181, 3184, 3196, 3201, 3221
Zero-point energy: 120.5 kcal/mol
Entropy at 298.15 K (vibrations below 60 cm^-1 counted as 60): 469.1 J/(mol K)
Rotational constants (GHz): 2.335, 0.312, 0.284

COC(=O)[C@H]1C[C@@H](N)S[C@H]1C, C7H13NO2S:

24
COC(=O)[C@H]1C[C@@H](N)S[C@H]1C C7H13NO2S
C 0.065 3.384 -1.489
O 0.547 2.052 -1.280
C 0.170 1.501 -0.114
O -0.504 2.074 0.704
C 0.672 0.085 -0.003
C 0.482 -0.503 1.381
C 0.871 -1.970 1.302
N 0.350 -2.722 2.411
S 0.283 -2.521 -0.374
C -0.059 -0.841 -1.000
C -1.553 -0.570 -1.107
H 0.453 4.050 -0.722
H -1.021 3.401 -1.458
H 0.427 3.675 -2.468
H 1.732 0.085 -0.265
H 1.075 0.009 2.137
H -0.564 -0.421 1.679
H 1.954 -2.078 1.305
H -0.662 -2.744 2.372
H 0.672 -3.679 2.387
H 0.399 -0.752 -1.983
H -2.029 -1.340 -1.711
H -1.737 0.397 -1.580
H -2.025 -0.572 -0.126

Frequencies (harmonic, cm-1): 42, 64, 89, 103, 156, 200, 235, 257, 263, 306, 316, 332, 350, 398, 465, 495, 570, 639, 691, 704, 800, 837, 867, 929, 964, 1003, 1013, 1040, 1063, 1074, 1146, 1157, 1177, 1186, 1213, 1222, 1230, 1248, 1290, 1309, 1330, 1364, 1408, 1417, 1434, 1479, 1489, 1492, 1496, 1506, 1509, 1666, 1795, 3034, 3057, 3064, 3065, 3082, 3091, 3112, 3119, 3133, 3147, 3181, 3504, 3594
Zero-point energy: 127.3 kcal/mol
Entropy at 298.15 K (vibrations below 60 cm^-1 counted as 60): 454.7 J/(mol K)
Rotational constants (GHz): 1.940, 0.577, 0.507